**Proton affinities (computed, isolated molecules, 298.15 K, from a machine-learned potential, ±0.5 kcal/mol)**

CC(C)(CO)CS

ion formed: atom; proton affinity (kcal/mol)
- CC(C)(C[OH2+])CS: O; 200.4
- CC(C)(CO)C[SH2+]: S; 197.6

C=Cc1ccc(C(N)=O)s1

- C=Cc1ccc(C(N)=[OH+])s1: O; 214.2